# Bond strengths, computed (gas phase, 298.15 K, ±0.02 eV)

## CC#Cc1cc[nH]c(=O)c1

bond,radicals formed,bond dissociation enthalpy (eV)
C-C,[CH3] (methyl radical) + [C]#Cc1cc[nH]c(=O)c1,5.484
C-C,[C]#CC + O=c1c[c]cc[nH]1,5.966
C-H,[CH2]C#Cc1cc[nH]c(=O)c1 + [H] (hydrogen atom),3.848
C-H,CC#Cc1[c]c[nH]c(=O)c1 + [H] (hydrogen atom),5.106
C-H,CC#Cc1c[c][nH]c(=O)c1 + [H] (hydrogen atom),4.918
N-H,CC#CC1=CC(=O)[N]C=C1 + [H] (hydrogen atom),4.186
C-H,CC#Cc1[c]c(=O)[nH]cc1 + [H] (hydrogen atom),5.076

## CC(=O)Cc1cc[nH]c(=O)c1

bond,radicals formed,bond dissociation enthalpy (eV)
C-C,[CH3] (methyl radical) + O=[C]Cc1cc[nH]c(=O)c1,3.702
C-C,C[C]=O (acetyl radical) + [CH2]c1cc[nH]c(=O)c1,3.104
C-C,[CH2]C(C)=O + O=c1c[c]cc[nH]1,4.173
C-H,[CH2]C(=O)Cc1cc[nH]c(=O)c1 + [H] (hydrogen atom),4.173
C-H,CC(=O)[CH]c1cc[nH]c(=O)c1 + [H] (hydrogen atom),3.698
C-H,CC(=O)Cc1[c]c[nH]c(=O)c1 + [H] (hydrogen atom),5.105
C-H,CC(=O)Cc1c[c][nH]c(=O)c1 + [H] (hydrogen atom),4.916
N-H,CC(=O)CC1=CC(=O)[N]C=C1 + [H] (hydrogen atom),4.210
C-H,CC(=O)Cc1[c]c(=O)[nH]cc1 + [H] (hydrogen atom),5.028